Distorted molecules: calculated positions (Å) and forces (kcal/mol/Å, ±0.2); atoms in the order of the SMILES, hydrogens last

**C[C@H](COc1ccccc1)OC(=O)CC(F)(F)F**

Energy above the relaxed shape: 182.6 kcal/mol

atom x y z Fx Fy Fz
C1 -3.508 -0.212 0.077 188.0 -103.4 429.9
C2 -2.194 -1.129 0.069 33.5 352.1 168.8
C3 -1.489 -1.238 1.402 -31.8 -84.9 -0.2
O4 -1.164 -0.011 1.917 10.9 20.4 11.5
C5 0.094 0.510 1.614 -17.8 -136.2 17.1
C6 1.173 -0.394 1.506 45.2 77.1 -13.9
C7 2.398 0.172 1.199 48.0 67.7 -27.7
C8 2.545 1.673 1.101 -9.0 -36.4 -28.4
C9 1.421 2.510 1.216 10.0 -108.4 4.1
C10 0.205 1.782 1.447 -18.9 175.7 4.6
O11 -1.289 -0.310 -0.759 -54.8 15.6 10.2
C12 -0.338 -0.906 -1.364 103.2 -21.0 5.4
O13 0.041 -2.075 -1.181 -30.2 40.4 -18.1
C14 0.550 0.203 -2.046 -2.7 -162.7 -74.2
C15 1.875 -0.611 -2.796 -258.2 280.6 -103.6
F16 2.481 -1.186 -2.044 223.7 -157.2 243.6
F17 2.459 0.482 -3.368 38.3 -1.0 -4.8
F18 1.511 -1.360 -3.701 -46.6 -80.8 -122.5
H19 -3.288 0.703 0.665 12.8 -3.7 -18.4
H20 -3.855 0.006 -0.655 -166.7 93.0 -368.6
H21 -4.233 -0.581 0.844 4.5 -13.7 -25.7
H22 -2.361 -1.814 -0.419 -63.2 -308.6 -184.3
H23 -0.694 -2.029 1.285 -4.1 31.2 2.4
H24 -2.202 -1.797 2.078 11.9 23.8 -5.3
H25 1.207 -1.402 1.616 -18.2 -62.9 6.2
H26 3.368 -0.356 0.820 -49.8 10.6 28.9
H27 3.475 2.039 0.615 -12.9 -4.0 20.6
H28 1.441 3.524 1.002 -0.2 38.2 -2.6
H29 -0.711 2.449 1.602 25.3 -30.1 -9.3
H30 1.016 0.750 -1.377 40.5 66.2 81.4
H31 -0.057 0.727 -2.715 -10.5 22.6 -27.0

**C1=C(c2cccs2)[C@H]([C@H]2CO2)CC1**

Energy above the relaxed shape: 8.2 kcal/mol

atom x y z Fx Fy Fz
C1 1.675 -0.170 -1.212 12.8 10.9 4.6
C2 0.594 0.217 -0.535 -18.4 14.1 9.2
C3 0.447 1.406 0.329 -9.1 -24.5 -18.3
C4 -0.726 1.909 0.833 -4.7 25.3 8.9
C5 -0.512 3.149 1.572 35.5 -42.9 -20.7
C6 0.832 3.454 1.625 -6.6 21.0 7.3
S7 1.795 2.357 0.743 6.3 4.2 5.7
C8 -0.548 -0.768 -0.699 53.2 -52.2 13.5
C9 -0.589 -1.688 0.546 -18.7 41.6 -14.7
C10 -1.637 -1.488 1.567 12.8 5.1 5.6
O11 -1.703 -2.538 0.607 -9.7 -16.0 1.6
C12 -0.059 -1.643 -1.921 4.0 85.6 -8.5
C13 1.469 -1.435 -1.950 -11.6 -15.6 -17.1
H14 2.618 0.369 -1.192 -2.3 -3.0 -1.1
H15 -1.713 1.471 0.636 13.7 5.1 3.8
H16 -1.261 3.680 2.074 -20.5 16.2 11.9
H17 1.325 4.306 2.119 -10.9 -14.0 -7.5
H18 -1.492 -0.347 -0.856 -32.2 15.1 -4.5
H19 0.359 -2.096 0.841 7.8 -7.5 2.8
H20 -2.366 -0.681 1.443 6.2 -8.5 0.8
H21 -1.402 -1.794 2.591 -7.4 1.1 -8.0
H22 -0.468 -1.141 -2.816 1.7 -7.5 5.1
H23 -0.404 -2.616 -1.914 -12.7 -47.1 5.2
H24 1.871 -1.429 -2.970 -2.6 2.7 4.0
H25 1.927 -2.277 -1.467 13.7 -9.2 10.3

**C[S@](=O)[C@@](N)(C#N)Cc1ccc(C(F)(F)F)cc1**

Energy above the relaxed shape: 14.8 kcal/mol

atom x y z Fx Fy Fz
C1 -3.559 -1.678 0.534 -2.5 19.8 55.9
S2 -2.283 -0.529 0.038 -36.3 44.4 -46.2
O3 -2.858 0.211 -1.208 27.4 -34.6 53.2
C4 -0.999 -1.730 -0.523 12.9 -13.5 15.4
N5 -0.289 -2.304 0.632 8.8 34.7 -13.9
C6 -1.620 -2.786 -1.274 -64.6 -82.2 -53.9
N7 -2.249 -3.621 -1.861 51.7 65.4 45.7
C8 -0.080 -0.975 -1.444 50.8 1.4 -27.0
C9 0.694 0.125 -0.753 7.9 1.2 5.4
C10 0.194 1.427 -0.763 14.7 -7.2 11.2
C11 0.879 2.419 -0.092 19.7 33.2 21.4
C12 2.102 2.136 0.598 -37.6 27.8 -9.0
C13 2.860 3.266 1.309 -17.6 -20.2 -52.3
F14 2.084 4.250 1.721 -9.3 7.9 2.1
F15 3.750 3.781 0.442 2.8 8.5 -1.3
F16 3.533 2.819 2.317 21.9 -13.7 38.5
C17 2.601 0.849 0.574 32.9 15.3 22.6
C18 1.912 -0.128 -0.089 -17.2 -33.9 -20.3
H19 -3.922 -2.200 -0.307 -6.8 -18.1 -19.7
H20 -3.178 -2.307 1.382 -6.9 6.5 -22.7
H21 -4.373 -1.049 0.981 17.1 -9.7 -12.5
H22 0.094 -1.528 1.201 -8.0 -17.5 -9.0
H23 -0.906 -2.863 1.181 -8.5 -7.8 10.4
H24 0.684 -1.682 -1.897 -23.1 10.7 15.7
H25 -0.616 -0.556 -2.302 -5.6 -2.8 8.7
H26 -0.729 1.633 -1.248 -13.4 4.2 -7.9
H27 0.466 3.461 -0.068 12.0 -26.4 -0.5
H28 3.562 0.654 1.098 -19.9 -1.6 -11.8
H29 2.315 -1.145 -0.132 -3.2 8.2 1.9

**C=C[C@H](OC/C=C\OC)c1ccc(C)cc1**

Energy above the relaxed shape: 13.0 kcal/mol

atom x y z Fx Fy Fz
C1 3.346 -1.972 -1.183 48.6 21.1 -8.3
C2 2.082 -1.940 -0.830 -19.4 -21.5 -1.1
C3 1.184 -0.755 -0.859 -1.5 15.8 6.2
O4 1.914 0.395 -1.268 30.3 -41.0 13.1
C5 1.151 1.491 -1.556 -55.2 22.7 23.2
C6 0.370 1.312 -2.816 20.7 3.3 -38.0
C7 -0.958 1.236 -2.943 55.5 6.2 46.7
O8 -1.730 1.317 -1.858 -31.2 1.0 14.4
C9 -3.101 1.020 -2.117 -4.3 16.5 16.5
C10 0.545 -0.547 0.492 23.7 13.8 25.2
C11 -0.800 -0.703 0.707 -36.3 -20.0 -1.1
C12 -1.420 -0.602 1.958 59.5 26.6 21.1
C13 -0.628 -0.195 3.079 16.2 -11.9 -39.2
C14 -1.259 -0.010 4.410 41.0 -3.8 22.5
C15 0.777 -0.015 2.879 -33.6 -7.4 -41.2
C16 1.347 -0.174 1.586 -34.7 -7.3 23.5
H17 3.968 -2.871 -1.131 -11.7 6.2 -0.2
H18 3.879 -1.042 -1.477 -12.6 -17.7 3.6
H19 1.620 -2.886 -0.537 -2.5 8.9 1.0
H20 0.370 -0.900 -1.556 -6.6 -7.3 -10.8
H21 1.845 2.305 -1.622 6.0 12.6 -4.9
H22 0.426 1.731 -0.703 19.7 -5.7 -21.3
H23 0.980 1.233 -3.753 -16.9 1.4 21.0
H24 -1.395 1.117 -3.858 -30.8 -7.6 -52.3
H25 -3.659 1.114 -1.162 11.2 0.9 -14.6
H26 -3.198 0.013 -2.473 -2.3 -13.6 -5.9
H27 -3.513 1.718 -2.857 1.0 -3.2 4.3
H28 -1.420 -1.022 -0.125 0.4 3.3 -2.4
H29 -2.458 -0.732 2.111 -21.5 -5.5 -3.3
H30 -1.978 0.761 4.405 -19.8 21.4 -0.9
H31 -0.479 0.252 5.170 -15.8 -4.1 -13.3
H32 -1.733 -0.912 4.744 -7.3 -12.0 4.2
H33 1.382 0.273 3.700 11.3 4.4 14.1
H34 2.391 -0.059 1.448 18.8 3.7 -1.9

**C#CC[C@H](Br)CN(C)C**

Energy above the relaxed shape: 169.0 kcal/mol

atom x y z Fx Fy Fz
C1 -1.224 3.283 -0.102 -47.2 312.9 -223.9
C2 -1.037 2.356 0.460 56.7 -308.4 228.5
C3 -0.829 1.326 1.529 8.0 -177.7 -194.7
C4 0.599 0.364 1.346 -16.6 168.6 -107.9
Br5 2.231 1.709 1.639 -21.7 -14.7 2.9
C6 0.858 0.008 -0.146 33.2 -27.7 74.6
N7 -0.249 -0.814 -0.472 -11.8 -70.1 -85.2
C8 -0.448 -0.804 -1.987 126.7 -163.3 94.9
C9 -0.094 -2.223 -0.123 309.9 160.8 140.7
H10 -1.248 4.132 -0.838 -4.7 -33.3 35.4
H11 -1.520 0.275 1.510 22.7 79.1 -3.9
H12 -0.685 1.587 2.412 10.1 72.8 175.2
H13 0.844 -0.257 2.074 8.3 -70.7 70.9
H14 0.753 0.899 -0.746 14.3 6.8 0.2
H15 1.944 -0.485 -0.094 -49.5 19.8 -23.7
H16 0.496 -1.205 -2.606 -20.7 5.6 39.1
H17 -0.401 0.049 -2.328 -32.4 201.2 -74.5
H18 -1.069 -1.552 -2.208 -80.4 -41.3 -26.8
H19 0.172 -2.361 1.099 -22.2 22.0 -62.8
H20 0.975 -2.928 -0.378 -50.1 59.6 -9.3
H21 -0.665 -2.886 -0.197 -232.6 -202.0 -49.8

**N[C@](O)(Br)COc1ccccc1**

Energy above the relaxed shape: 42.2 kcal/mol

atom x y z Fx Fy Fz
N1 2.402 1.269 2.647 110.6 8.5 -7.5
C2 1.908 1.450 1.401 -4.8 2.4 -71.9
O3 2.914 1.308 0.394 42.1 5.6 145.1
Br4 1.047 3.285 1.154 0.9 4.6 -0.1
C5 0.836 0.476 1.100 -8.3 -68.4 21.1
O6 0.459 0.558 -0.187 -24.6 20.6 -91.3
C7 -0.534 -0.233 -0.755 -7.2 -38.0 69.0
C8 -1.162 -1.283 0.027 -1.3 -2.9 -16.6
C9 -2.158 -2.145 -0.607 72.4 44.3 121.0
C10 -2.444 -1.797 -1.843 -137.3 -131.6 -65.4
C11 -1.866 -0.899 -2.591 41.8 92.1 -67.3
C12 -0.912 -0.017 -2.063 -7.9 -28.0 19.7
H13 1.893 1.545 3.411 -49.3 13.4 36.6
H14 3.276 1.845 2.719 -19.7 -23.2 -2.5
H15 2.526 1.337 -0.405 -55.8 4.3 -98.4
H16 -0.024 0.578 1.713 -15.5 7.4 26.4
H17 1.233 -0.566 1.230 3.0 18.6 12.1
H18 -0.884 -1.425 1.094 -5.2 1.3 -24.0
H19 -2.609 -2.891 0.049 -2.5 2.6 -16.8
H20 -3.313 -2.472 -2.377 50.3 39.7 27.7
H21 -2.212 -0.805 -3.628 8.0 4.8 11.4
H22 -0.449 0.797 -2.522 10.3 21.8 -28.4